Electron affinities of radicals (computed, gas phase, 298.15 K, ±0.5 kcal/mol)

radical,anion,electron affinity (kcal/mol)
[O]Cc1cscc1[N+](=O)[O-],O=[N+]([O-])c1cscc1C[O-],57.5